Reaction enthalpies from bond strengths, computed (isolated molecules, 298.15 K, bond dissociation enthalpies in kJ/mol, machine-learned potential, ±2 kJ/mol)

N#Cc1cscn1 + OO (hydrogen peroxide) → N#CO + Oc1cscn1; broken C-C in N#Cc1cscn1 556, O-O in OO (hydrogen peroxide) 210; formed C-O in N#CO 492, C-O in Oc1cscn1 483; ΔH 766 - 975 = -209 kJ/mol

N#Cc1nc(C(F)(F)F)cs1 + Cl (hydrogen chloride) → N#Cc1nc(Cl)cs1 + FC(F)F (fluoroform); broken C-C in N#Cc1nc(C(F)(F)F)cs1 459, Cl-H in Cl (hydrogen chloride) 431; formed C-Cl in N#Cc1nc(Cl)cs1 403, C-H in FC(F)F (fluoroform) 446; ΔH 890 - 849 = 41 kJ/mol

N#Cc1nc(C(N)=O)cs1 + O (water) → N#Cc1nc(O)cs1 + NC=O (formamide); broken C-C in N#Cc1nc(C(N)=O)cs1 445, O-H in O (water) 496; formed C-O in N#Cc1nc(O)cs1 486, C-H in NC=O (formamide) 393; ΔH 941 - 879 = 62 kJ/mol

N#Cc1nc(C=O)cs1 + N (ammonia) → N#Cc1nc(C(N)=O)cs1 + [H][H] (hydrogen); broken C-H in N#Cc1nc(C=O)cs1 389, N-H in N (ammonia) 449; formed C-N in N#Cc1nc(C(N)=O)cs1 439, H-H in [H][H] (hydrogen) 435; ΔH 838 - 874 = -36 kJ/mol